# Calculated vibrations (gas phase, harmonic)

## CC(=O)[C@@H]1C[C@@H](c2ccccc2)CCC1=O, C14H16O2

Frequencies (harmonic, cm-1): 31, 37, 46, 81, 96, 121, 150, 164, 222, 251, 282, 305, 344, 411, 422, 463, 469, 476, 536, 576, 607, 628, 658, 712, 723, 741, 774, 786, 835, 859, 899, 905, 925, 959, 975, 988, 992, 1005, 1019, 1028, 1051, 1057, 1090, 1110, 1135, 1161, 1172, 1181, 1196, 1201, 1232, 1259, 1269, 1281, 1310, 1325, 1343, 1351, 1360, 1366, 1387, 1401, 1414, 1470, 1475, 1481, 1484, 1490, 1502, 1533, 1632, 1653, 1753, 1777, 3019, 3033, 3034, 3046, 3062, 3064, 3090, 3095, 3118, 3118, 3166, 3170, 3173, 3186, 3195, 3207
Zero-point energy: 168.9 kcal/mol
Entropy at 298.15 K (vibrations below 60 cm^-1 counted as 60): 507.9 J/(mol K)
Rotational constants (GHz): 1.175, 0.292, 0.260

## CC(=O)[C@@H]1CCC(=O)[C@@H](Br)C1, C8H11BrO2

Frequencies (harmonic, cm-1): 40, 65, 84, 112, 140, 160, 206, 231, 308, 339, 404, 447, 476, 510, 587, 603, 676, 707, 762, 815, 892, 919, 947, 974, 993, 1034, 1049, 1078, 1131, 1149, 1184, 1199, 1220, 1275, 1283, 1290, 1320, 1356, 1364, 1376, 1393, 1415, 1472, 1475, 1479, 1486, 1506, 1772, 1777, 3032, 3040, 3045, 3048, 3054, 3093, 3105, 3116, 3128, 3145, 3165
Zero-point energy: 112.2 kcal/mol
Entropy at 298.15 K (vibrations below 60 cm^-1 counted as 60): 450.5 J/(mol K)
Rotational constants (GHz): 1.179, 0.513, 0.427